Vibrations of COC(=O)[C@@H]1CC[C@@H](C=O)[C@@H](CO)[C@@](C(=O)O)(S(N)(=O)=O)O1, C11H17NO9S (calculated, isolated molecules, harmonic)

Harmonic vibrations (cm^-1): 26, 35, 68, 79, 90, 109, 119, 124, 143, 150, 161, 170, 179, 208, 216, 231, 241, 247, 263, 277, 297, 314, 327, 346, 366, 400, 405, 434, 461, 471, 483, 489, 529, 543, 586, 611, 624, 639, 687, 724, 742, 757, 776, 802, 819, 861, 902, 910, 937, 939, 954, 976, 1012, 1026, 1053, 1066, 1070, 1084, 1115, 1158, 1166, 1168, 1185, 1186, 1196, 1211, 1215, 1223, 1259, 1277, 1295, 1299, 1326, 1335, 1361, 1384, 1393, 1395, 1404, 1406, 1416, 1428, 1437, 1445, 1481, 1483, 1496, 1498, 1507, 1514, 1635, 1780, 1783, 1805, 2916, 2990, 3036, 3046, 3056, 3072, 3094, 3102, 3104, 3114, 3122, 3158, 3188, 3416, 3571, 3756, 3776
Zero-point energy: 799.9 kJ/mol
Entropy at 298.15 K (vibrations below 60 cm^-1 counted as 60): 635.6 J/(mol K)
Rotational constants (GHz): 0.349, 0.256, 0.201